Effects of one substituent, computed (isolated molecules, 298.15 K, machine-learned potential, ±3 kJ/mol)

Bond dissociation enthalpy:

substituent: molecule, product, bond dissociation enthalpy (kJ/mol)
- benzyl: Oc1ccc(Cc2ccccc2)cn1, Oc1[c]cc(Cc2ccccc2)cn1 + [H], 479.2
- phenyl: Oc1ccc(-c2ccccc2)cn1, Oc1[c]cc(-c2ccccc2)cn1 + [H], 479.7
- chloro: Oc1ccc(Cl)cn1, Oc1[c]cc(Cl)cn1 + [H], 480.6
- acetyl: CC(=O)c1ccc(O)nc1, CC(=O)c1c[c]c(O)nc1 + [H], 480.8
- carbamoyl: NC(=O)c1ccc(O)nc1, NC(=O)c1c[c]c(O)nc1 + [H], 481.6
- formyl: O=Cc1ccc(O)nc1, O=Cc1c[c]c(O)nc1 + [H], 481.6
- carboxy: O=C(O)c1ccc(O)nc1, O=C(O)c1c[c]c(O)nc1 + [H], 482.4
- nitro: O=[N+]([O-])c1ccc(O)nc1, O=[N+]([O-])c1c[c]c(O)nc1 + [H], 483.7

- cyano: N#CC(Cl)Cc1ccco1, N#C[CH]Cc1ccco1 + [Cl], 303.7
- 4-chlorophenyl: Clc1ccc(C(Cl)Cc2ccco2)cc1, Clc1ccc([CH]Cc2ccco2)cc1 + [Cl], 307.8
- 4-fluorophenyl: Fc1ccc(C(Cl)Cc2ccco2)cc1, Fc1ccc([CH]Cc2ccco2)cc1 + [Cl], 309.9
- chloro: ClC(Cl)Cc1ccco1, [Cl] + Cl[CH]Cc1ccco1, 336.3
- amino: NC(Cl)Cc1ccco1, N[CH]Cc1ccco1 + [Cl], 344.9
- allyl: C=CCC(Cl)Cc1ccco1, C=CC[CH]Cc1ccco1 + [Cl], 357.2
- H: ClCCc1ccco1, [Cl] + [CH2]Cc1ccco1, 357.4
- methyl: CC(Cl)Cc1ccco1, C[CH]Cc1ccco1 + [Cl], 360.0

Hydrogenation of the C=O bond with [H][H]:

substituent: molecule, product, reaction enthalpy (kJ/mol)
- nitro: N#CCC(=O)C(O)[N+](=O)[O-], N#CCC(O)C(O)[N+](=O)[O-], -94.5
- carboxy: N#CCC(=O)C(O)C(=O)O, N#CCC(O)C(O)C(=O)O, -86.1
- methoxymethyl: COCC(O)C(=O)CC#N, COCC(O)C(O)CC#N, -83.3
- 4-nitrophenyl: N#CCC(=O)C(O)c1ccc([N+](=O)[O-])cc1, N#CCC(O)C(O)c1ccc([N+](=O)[O-])cc1, -79.5
- isopropyl: CC(C)C(O)C(=O)CC#N, CC(C)C(O)C(O)CC#N, -76.1
- H: N#CCC(=O)CO, N#CCC(O)CO, -75.9